Computed bond lengths and angles (gas phase, atoms numbered as in the SMILES, hydrogens last):

C[C@H](c1ccccc1P(C)C)[C@H]1CCC[C@H]2CCCCC[C@H]21:

bond,length (Å)
C1-C2,1.531
C2-C3,1.517
C3:C4,1.396
C4:C5,1.389
C5:C6,1.389
C6:C7,1.389
C7:C8,1.400
C8-P9,1.836
P9-C10,1.843
P9-C11,1.834
C2-C12,1.541
C12-C13,1.527
C13-C14,1.523
C14-C15,1.521
C15-C16,1.529
C16-C17,1.536
C17-C18,1.530
C18-C19,1.529
C19-C20,1.526
C20-C21,1.529
C21-C22,1.537
C8:C3,1.409
C22-C12,1.542
C22-C16,1.538
C1-H23,1.089
C1-H24,1.092
C1-H25,1.090
C2-H26,1.092
C4-H27,1.083
C5-H28,1.081
C6-H29,1.081
C7-H30,1.080
C10-H31,1.090
C10-H32,1.089
C10-H33,1.090
C11-H34,1.091
C11-H35,1.090
C11-H36,1.089
C12-H37,1.099
C13-H38,1.091
C13-H39,1.095
C14-H40,1.095
C14-H41,1.091
C15-H42,1.095
C15-H43,1.093
C16-H44,1.097
C17-H45,1.092
C17-H46,1.095
C18-H47,1.094
C18-H48,1.092
C19-H49,1.095
C19-H50,1.092
C20-H51,1.093
C20-H52,1.094
C21-H53,1.091
C21-H54,1.094
C22-H55,1.093

angle,value (degrees)
C1-C2-C3,110.1
C1-C2-C12,112.8
C3-C2-C12,110.9
C2-C3-C4,118.9
C2-C3-C8,122.2
C4-C3-C8,118.9
C3-C4-C5,121.6
C4-C5-C6,119.5
C5-C6-C7,119.6
C6-C7-C8,121.5
C7-C8-P9,121.7
C7-C8-C3,118.8
P9-C8-C3,119.4
C8-P9-C10,100.0

C[C@H](c1ccccc1P(C)C)[C@H]1CCC[C@@H]2CCCCC[C@@H]21:

bond,length (Å)
C1-C2,1.534
C2-C3,1.517
C3:C4,1.397
C4:C5,1.388
C5:C6,1.389
C6:C7,1.389
C7:C8,1.401
C8-P9,1.838
P9-C10,1.834
P9-C11,1.842
C2-C12,1.547
C12-C13,1.531
C13-C14,1.524
C14-C15,1.523
C15-C16,1.530
C16-C17,1.536
C17-C18,1.530
C18-C19,1.530
C19-C20,1.526
C20-C21,1.528
C21-C22,1.538
C8:C3,1.409
C22-C12,1.542
C22-C16,1.537
C1-H23,1.089
C1-H24,1.092
C1-H25,1.090
C2-H26,1.092
C4-H27,1.082
C5-H28,1.081
C6-H29,1.081
C7-H30,1.080
C10-H31,1.089
C10-H32,1.090
C10-H33,1.090
C11-H34,1.090
C11-H35,1.088
C11-H36,1.090
C12-H37,1.096
C13-H38,1.095
C13-H39,1.091
C14-H40,1.092
C14-H41,1.092
C15-H42,1.095
C15-H43,1.093
C16-H44,1.096
C17-H45,1.092
C17-H46,1.095
C18-H47,1.092
C18-H48,1.094
C19-H49,1.092
C19-H50,1.095
C20-H51,1.093
C20-H52,1.094
C21-H53,1.094
C21-H54,1.093
C22-H55,1.092

angle,value (degrees)
C1-C2-C3,109.3
C1-C2-C12,111.9
C3-C2-C12,111.5
C2-C3-C4,118.8
C2-C3-C8,122.4
C4-C3-C8,118.8
C3-C4-C5,121.7
C4-C5-C6,119.5
C5-C6-C7,119.6
C6-C7-C8,121.6
C7-C8-P9,121.4
C7-C8-C3,118.8
P9-C8-C3,119.8
C8-P9-C10,102.4

C[C@H](c1ccccc1P(C)C)[C@@H]1CCC[C@H]2CCCCC[C@H]21:

bond,length (Å)
C1-C2,1.528
C2-C3,1.520
C3:C4,1.399
C4:C5,1.388
C5:C6,1.389
C6:C7,1.387
C7:C8,1.399
C8-P9,1.842
P9-C10,1.838
P9-C11,1.841
C2-C12,1.549
C12-C13,1.526
C13-C14,1.533
C14-C15,1.534
C15-C16,1.526
C16-C17,1.528
C17-C18,1.530
C18-C19,1.526
C19-C20,1.524
C20-C21,1.528
C21-C22,1.534
C8:C3,1.410
C22-C12,1.548
C22-C16,1.549
C1-H23,1.090
C1-H24,1.088
C1-H25,1.090
C2-H26,1.092
C4-H27,1.081
C5-H28,1.081
C6-H29,1.081
C7-H30,1.082
C10-H31,1.090
C10-H32,1.090
C10-H33,1.089
C11-H34,1.090
C11-H35,1.089
C11-H36,1.091
C12-H37,1.098
C13-H38,1.090
C13-H39,1.093
C14-H40,1.091
C14-H41,1.092
C15-H42,1.094
C15-H43,1.092
C16-H44,1.096
C17-H45,1.092
C17-H46,1.095
C18-H47,1.095
C18-H48,1.091
C19-H49,1.094
C19-H50,1.092
C20-H51,1.092
C20-H52,1.095
C21-H53,1.095
C21-H54,1.091
C22-H55,1.094

angle,value (degrees)
C1-C2-C3,112.7
C1-C2-C12,113.1
C3-C2-C12,109.9
C2-C3-C4,120.3
C2-C3-C8,121.5
C4-C3-C8,118.2
C3-C4-C5,121.9
C4-C5-C6,119.8
C5-C6-C7,119.1
C6-C7-C8,121.8
C7-C8-P9,120.0
C7-C8-C3,119.2
P9-C8-C3,120.8
C8-P9-C10,101.6

C[C@H](c1ccccn1)[C@]1(C(F)F)CCOC[C@H]1F:

bond,length (Å)
C1-C2,1.530
C2-C3,1.513
C3:C4,1.394
C4:C5,1.387
C5:C6,1.387
C6:C7,1.389
C7:N8,1.334
C2-C9,1.563
C9-C10,1.528
C10-F11,1.362
C10-F12,1.367
C9-C13,1.544
C13-C14,1.519
C14-O15,1.419
O15-C16,1.410
C16-C17,1.521
C17-F18,1.394
N8:C3,1.339
C17-C9,1.538
C1-H19,1.088
C1-H20,1.085
C1-H21,1.090
C2-H22,1.094
C4-H23,1.081
C5-H24,1.081
C6-H25,1.080
C7-H26,1.083
C10-H27,1.084
C13-H28,1.092
C13-H29,1.089
C14-H30,1.088
C14-H31,1.092
C16-H32,1.091
C16-H33,1.088
C17-H34,1.093

angle,value (degrees)
C1-C2-C3,109.4
C1-C2-C9,115.2
C3-C2-C9,114.1
C2-C3-C4,120.7
C2-C3-N8,117.1
C4-C3-N8,122.1
C3-C4-C5,119.3
C4-C5-C6,118.6
C5-C6-C7,118.1
C6-C7-N8,123.7
C7-N8-C3,118.1
C2-C9-C10,110.9
C2-C9-C13,108.4
C2-C9-C17,108.1

C[C@H](c1ccccn1)[C@]1(C(F)F)CCOC[C@@H]1F:

bond,length (Å)
C1-C2,1.527
C2-C3,1.517
C3:C4,1.395
C4:C5,1.387
C5:C6,1.388
C6:C7,1.388
C7:N8,1.336
C2-C9,1.561
C9-C10,1.531
C10-F11,1.362
C10-F12,1.361
C9-C13,1.547
C13-C14,1.519
C14-O15,1.418
O15-C16,1.407
C16-C17,1.521
C17-F18,1.393
N8:C3,1.340
C17-C9,1.545
C1-H19,1.090
C1-H20,1.087
C1-H21,1.086
C2-H22,1.088
C4-H23,1.081
C5-H24,1.081
C6-H25,1.080
C7-H26,1.083
C10-H27,1.089
C13-H28,1.090
C13-H29,1.090
C14-H30,1.093
C14-H31,1.088
C16-H32,1.088
C16-H33,1.093
C17-H34,1.089

angle,value (degrees)
C1-C2-C3,108.5
C1-C2-C9,115.5
C3-C2-C9,112.5
C2-C3-C4,120.3
C2-C3-N8,117.6
C4-C3-N8,122.0
C3-C4-C5,119.3
C4-C5-C6,118.7
C5-C6-C7,118.1
C6-C7-N8,123.7
C7-N8-C3,118.1
C2-C9-C10,106.6
C2-C9-C13,114.5
C2-C9-C17,112.2

C[C@H](c1ccccn1)[C@@]1(C(F)F)CCOC[C@@H]1F:

bond,length (Å)
C1-C2,1.534
C2-C3,1.513
C3:C4,1.394
C4:C5,1.388
C5:C6,1.387
C6:C7,1.389
C7:N8,1.334
C2-C9,1.563
C9-C10,1.535
C10-F11,1.365
C10-F12,1.357
C9-C13,1.537
C13-C14,1.518
C14-O15,1.417
O15-C16,1.408
C16-C17,1.518
C17-F18,1.388
N8:C3,1.339
C17-C9,1.537
C1-H19,1.090
C1-H20,1.088
C1-H21,1.088
C2-H22,1.090
C4-H23,1.081
C5-H24,1.081
C6-H25,1.080
C7-H26,1.082
C10-H27,1.086
C13-H28,1.091
C13-H29,1.088
C14-H30,1.087
C14-H31,1.097
C16-H32,1.088
C16-H33,1.097
C17-H34,1.091

angle,value (degrees)
C1-C2-C3,108.7
C1-C2-C9,114.6
C3-C2-C9,113.5
C2-C3-C4,120.6
C2-C3-N8,117.3
C4-C3-N8,122.0
C3-C4-C5,119.4
C4-C5-C6,118.7
C5-C6-C7,118.1
C6-C7-N8,123.7
C7-N8-C3,118.2
C2-C9-C10,109.5
C2-C9-C13,111.7
C2-C9-C17,108.5